Bonds broken and formed, computed (gas phase, 298.15 K, bond dissociation enthalpies in kJ/mol, machine-learned potential, ±3 kJ/mol)

CS(=O)(=O)c1ccc2cccc(S)c2c1 + N (ammonia) -> NS + CS(=O)(=O)c1ccc2ccccc2c1
Broken: S-C in CS(=O)(=O)c1ccc2cccc(S)c2c1 368, N-H in N (ammonia) 449
Formed: S-N in NS 279, C-H in CS(=O)(=O)c1ccc2ccccc2c1 475
ΔH = 817 - 754 = 63 kJ/mol

CSC(CCc1ccc(S(C)(=O)=O)cc1)(C1CO1)N(C)C + O (water) -> OC1CO1 (hydroxyoxirane) + CSC(CCc1ccc(S(C)(=O)=O)cc1)N(C)C
Broken: C-C in CSC(CCc1ccc(S(C)(=O)=O)cc1)(C1CO1)N(C)C 351, O-H in O (water) 496
Formed: C-O in OC1CO1 (hydroxyoxirane) 442, C-H in CSC(CCc1ccc(S(C)(=O)=O)cc1)N(C)C 379
ΔH = 847 - 821 = 26 kJ/mol